**Reaction enthalpies from bond strengths, calculated (isolated molecules, 298.15 K, bond dissociation enthalpies in kcal/mol, from a machine-learned potential, ±0.4 kcal/mol)**

C=C(O)CCF + Cl → FCCCl + C=CO: ΔH 11.7 kcal/mol
  broken: C-C in C=C(O)CCF 102.3, Cl-H in Cl 103.0
  formed: C-Cl in FCCCl 84.2, C-H in C=CO 109.4